Calculated electron affinities of radicals (gas phase, 298.15 K, from a machine-learned potential, ±0.5 kcal/mol)

radical	anion	electron affinity (kcal/mol)
[CH2]C(=O)NCC(C)CC#N	[CH2-]C(=O)NCC(C)CC#N	44.4
CC(=O)[N]CC(C)CC#N	CC(=O)[N-]CC(C)CC#N	71.3
CC(=O)NCC(C)[CH]C#N	CC(=O)NCC(C)[CH-]C#N	42.7
CN(C)[CH]C(=O)C=CCN(C)C	CN(C)[CH-]C(=O)C=CCN(C)C	31.3
COc1cncc(C([NH])=O)c1	COc1cncc(C([NH-])=O)c1	75.3
CCOC(=O)[CH]O	CCOC(=O)[CH-]O	27.0
CCOC(=O)C[O]	CCOC(=O)C[O-]	54.2
CC(C)(C)C1[N]C1c1ccc([N+](=O)[O-])cc1	CC(C)(C)C1[N-]C1c1ccc([N+](=O)[O-])cc1	45.4
N#C[C]1CCN(CN)CC1	N#C[C-]1CCN(CN)CC1	32.8
N#CC1CCN(C[NH])CC1	N#CC1CCN(C[NH-])CC1	29.1
O=C([N]c1ccccc1)Nc1ccns1	O=C([N-]c1ccccc1)Nc1ccns1	73.2
O=C([N]c1ccns1)Nc1ccccc1	O=C([N-]c1ccns1)Nc1ccccc1	71.7